# Electron affinities of radicals, computed (gas phase, 298.15 K, from a machine-learned potential, ±0.02 eV)

| radical | anion | electron affinity (eV) |
| --- | --- | --- |
| [C]#CCOC(=O)C(O)S | [C-]#CCOC(=O)C(O)S | 3.725 |
| C#CCOC(=O)[C](O)S | C#CCOC(=O)[C-](O)S | 1.548 |
| C#CCOC(=O)C(O)[S] | C#CCOC(=O)C(O)[S-] | 2.845 |